A distorted molecule, calculated positions (Å) and forces (eV/Å, ±0.009). Atoms in the order of the SMILES, hydrogens last

# Nc1ccc(CO[SiH2]CF)cc1

Energy above the relaxed shape: 0.380 eV

atom x y z Fx Fy Fz
N1 -1.696 -1.882 2.583 0.643 0.070 -0.564
C2 -1.365 -1.203 1.396 -1.058 0.204 0.752
C3 -1.676 0.178 1.297 2.510 -2.472 -3.499
C4 -1.293 0.828 0.111 -1.285 1.210 1.858
C5 -0.703 0.195 -0.940 0.732 -1.242 -1.353
C6 -0.280 0.946 -2.173 0.493 0.098 -0.017
O7 0.833 1.800 -1.881 0.717 -0.118 0.212
Si8 2.266 1.227 -1.228 -0.958 0.229 -0.727
C9 2.099 0.918 0.613 -0.509 -0.337 0.197
F10 3.404 0.666 1.048 0.374 -0.015 0.272
C11 -0.433 -1.173 -0.834 -1.097 -0.053 1.660
C12 -0.797 -1.895 0.326 0.198 2.349 -0.745
H13 -1.804 -2.876 2.493 -0.041 -0.055 0.005
H14 -2.405 -1.463 3.145 -0.264 0.148 0.125
H15 -2.081 0.658 2.083 -1.380 1.644 2.380
H16 -1.516 1.895 0.045 0.126 -0.211 -0.115
H17 0.020 0.275 -2.999 -0.297 0.028 0.431
H18 -1.073 1.597 -2.539 0.005 -0.010 0.048
H19 3.277 2.275 -1.470 -0.099 -0.084 0.073
H20 2.647 -0.042 -1.895 0.016 0.070 0.043
H21 1.740 1.841 1.122 -0.013 -0.852 -0.086
H22 1.496 -0.006 0.852 0.344 1.230 -0.066
H23 -0.024 -1.706 -1.643 0.577 -0.481 -0.939
H24 -0.620 -2.923 0.402 0.267 -1.350 0.059